Electron affinities of radicals (calculated, gas phase, 298.15 K, from a machine-learned potential, ±3 kJ/mol)

radical: anion | electron affinity (kJ/mol)
CN(C[NH])C(=O)CC(C)(C)C: CN(C[NH-])C(=O)CC(C)(C)C | 152
CN(C=C[CH]C(=O)O)Cc1ccc(C#N)cc1: CN(C=C[CH-]C(=O)O)Cc1ccc(C#N)cc1 | 161
CN(CN)C(=O)[CH]C(C)(C)C: CN(CN)C(=O)[CH-]C(C)(C)C | 170
O=C(O)[CH]C(=O)Nc1cccc(C(=O)O)c1: O=C(O)[CH-]C(=O)Nc1cccc(C(=O)O)c1 | 316
[O]C(=O)c1cccc(NC(=O)CC(=O)O)c1: O=C(O)CC(=O)Nc1cccc(C(=O)[O-])c1 | 363
O=C(O)CC(=O)[N]c1cccc(C(=O)O)c1: O=C(O)CC(=O)[N-]c1cccc(C(=O)O)c1 | 367
[O]C(=O)CC(=O)Nc1cccc(C(=O)O)c1: O=C([O-])CC(=O)Nc1cccc(C(=O)O)c1 | 434